Geometry and vibrations of C=C(C)[C@@H]1O[C@@H]1CO, C6H10O2, computed (isolated molecules, Å, at the energy minimum)

18
C=C(C)[C@@H]1O[C@@H]1CO
O 0.3974 0.6749 1.9009
H 0.8140 -1.1765 -1.7390
C 0.7227 1.3294 0.6725
C 0.4390 -1.8536 -0.9689
O -0.0903 2.1878 -1.4221
H -1.3165 1.3602 0.0508
H -0.0818 1.3343 -1.8590
C -0.4203 1.9710 -0.0586
C -1.3383 -1.2720 0.6866
H -1.6749 -0.7200 1.5518
H 1.2804 -2.4785 -0.6649
H -2.0155 -1.9806 0.2306
H 1.6396 1.9090 0.6998
H -0.6200 2.9529 0.3657
H 1.8511 -0.5175 0.9453
C 0.8428 -0.1330 0.8151
C -0.1082 -1.0947 0.2041
H -0.3213 -2.4931 -1.4104

Harmonic vibrations (cm^-1): 49, 69, 167, 186, 198, 273, 298, 363, 404, 466, 539, 589, 734, 825, 838, 916, 936, 973, 994, 1025, 1054, 1078, 1085, 1120, 1167, 1229, 1264, 1287, 1363, 1402, 1414, 1432, 1442, 1486, 1491, 1503, 1512, 1708, 3028, 3065, 3085, 3108, 3118, 3134, 3140, 3152, 3248, 3844
Zero-point energy: 400 kJ/mol
Entropy at 298.15 K (vibrations below 60 cm^-1 counted as 60): 387.6 J/(mol K)
Rotational constants (GHz): 2.682, 1.610, 1.313